**Proton affinities of CCc1ccc2ccc(Br)cc2n1, calculated (gas phase, 298.15 K, ±2 kJ/mol)**

ion formed: atom, proton affinity (kJ/mol)
- CCc1ccc2ccc(Br)cc2[nH+]1: N, 959